## Conformers of CN[C@H]1CO[C@@H]1S(=O)(=O)Nc1cc(O)ccc1CO, computed (gas phase, atoms numbered as in the SMILES, hydrogens last, machine-learned potential, ±0.004 eV)

conformer	shape	ΔE (eV)
1	C1-N2-C3-C4 81°; O5-C6-S7-O8 172°; C6-S7-N10-C11 48°; S7-N10-C11-C12 51°; C12-C13-O14-H30 178°; hydrogen bond N10-H···O19 1.95 Å; hydrogen bond O19-H···O5 2.00 Å	0.000
2	C1-N2-C3-C4 77°; O5-C6-S7-O8 171°; C6-S7-N10-C11 50°; S7-N10-C11-C12 50°; C12-C13-O14-H30 178°; hydrogen bond N10-H···O19 1.94 Å; hydrogen bond O19-H···O5 1.99 Å	0.025
3	C1-N2-C3-C4 81°; O5-C6-S7-O8 169°; C6-S7-N10-C11 -76°; S7-N10-C11-C12 -60°; C12-C13-O14-H30 3°; hydrogen bond N10-H···O19 2.04 Å	0.063
4	C1-N2-C3-C4 -176°; O5-C6-S7-O8 168°; C6-S7-N10-C11 -74°; S7-N10-C11-C12 -60°; C12-C13-O14-H30 -179°; hydrogen bond O19-H···O5 2.06 Å	0.071
5	C1-N2-C3-C4 76°; O5-C6-S7-O8 -141°; C6-S7-N10-C11 -55°; S7-N10-C11-C12 -49°; C12-C13-O14-H30 -2°; hydrogen bond N10-H···O19 1.94 Å; hydrogen bond O19-H···O5 1.96 Å	0.082